Bonds broken and formed, computed (isolated molecules, 298.15 K, bond dissociation enthalpies in kJ/mol, ±2 kJ/mol)

NCc1cc2cccc(CN)c2[nH]1 + hydrogen peroxide, OO -> NCO + NCc1cccc2cc(O)[nH]c12: ΔH -233.4 kJ/mol
  broken: C-C in NCc1cc2cccc(CN)c2[nH]1 432.2, O-O in hydrogen peroxide, OO 209.5
  formed: C-O in NCO 386.6, C-O in NCc1cccc2cc(O)[nH]c12 488.5

NCc1cc2cccc(S)c2[nH]1 + bromine, BrBr -> NCBr + Sc1cccc2cc(Br)[nH]c12: ΔH -17.3 kJ/mol
  broken: C-C in NCc1cc2cccc(S)c2[nH]1 437.9, Br-Br in bromine, BrBr 192.5
  formed: C-Br in NCBr 285.1, C-Br in Sc1cccc2cc(Br)[nH]c12 362.6